## Reaction thermochemistry, calculated (isolated molecules, 298.15 K, machine-learned potential, ±3 kJ/mol)

reaction: heat of reaction (kJ/mol)
CN(C)c1cc(C2CC2)ccn1 + [H][H] ⇌ CC(C)c1ccnc(N(C)C)c1: -152.8
CN(C)c1cc(C2CC2)ccn1 + ClCl ⇌ CN(C)c1cc(C2(Cl)CC2)ccn1 + Cl: -115.0
CN(C)c1cc(C2CC2)ccn1 + ClCl ⇌ CN(C)c1nccc(C2CC2)c1Cl + Cl: -102.3
CN(C)c1cc(C2CC2)ccn1 + ClCl ⇌ CN(C)c1cc(C2CC2Cl)ccn1 + Cl: -113.4
CN(C)c1cc(C2CC2)ccn1 + O[N+](=O)[O-] ⇌ CN(C)c1nccc(C2CC2)c1[N+](=O)[O-] + O: -97.3
CN(C)c1cc(C2CC2)ccn1 + ClCl ⇌ CN(C)c1cc(C2CC2)c(Cl)cn1 + Cl: -118.3
CN(C)c1cc(C2CC2)ccn1 + O[N+](=O)[O-] ⇌ CN(C)c1cc(C2CC2)c([N+](=O)[O-])cn1 + O: -118.7
CN(C)c1cc(C2CC2)ccn1 + [H][H] ⇌ CCCc1ccnc(N(C)C)c1: -148.6